Bond dissociation enthalpy by substituent, calculated (gas phase, 298.15 K, machine-learned potential, ±0.5 kcal/mol)

substituent: molecule | product | bond dissociation enthalpy (kcal/mol)
- 4-cyanophenyl: CC(O[N+](=O)[O-])c1ccc(C#N)cc1 | [CH3] + N#Cc1ccc([CH]O[N+](=O)[O-])cc1 | 79.2
- 4-chlorophenyl: CC(O[N+](=O)[O-])c1ccc(Cl)cc1 | [CH3] + O=[N+]([O-])O[CH]c1ccc(Cl)cc1 | 79.9
- phenyl: CC(O[N+](=O)[O-])c1ccccc1 | [CH3] + O=[N+]([O-])O[CH]c1ccccc1 | 80.1
- dihydroxyboryl: CC(O[N+](=O)[O-])B(O)O | [CH3] + O=[N+]([O-])O[CH]B(O)O | 80.5
- propynyl: CC#CC(C)O[N+](=O)[O-] | CC#C[CH]O[N+](=O)[O-] + [CH3] | 80.5
- ethynyl: C#CC(C)O[N+](=O)[O-] | C#C[CH]O[N+](=O)[O-] + [CH3] | 80.9
- silyl: CC([SiH3])O[N+](=O)[O-] | [CH3] + O=[N+]([O-])O[CH][SiH3] | 84.0
- dimethylphosphino: CC(O[N+](=O)[O-])P(C)C | [CH3] + CP(C)[CH]O[N+](=O)[O-] | 86.6
- H: CCO[N+](=O)[O-] (ethyl nitrate) | [CH3] + [CH2]O[N+](=O)[O-] | 91.2
- hydroxymethyl: CC(CO)O[N+](=O)[O-] | [CH3] + O=[N+]([O-])O[CH]CO | 91.7

- 4-fluorophenyl: NCc1ccc(-c2ccc(F)cc2)o1 | NCc1c[c]c(-c2ccc(F)cc2)o1 + [H] | 119.4
- cyclopropyl: NCc1ccc(C2CC2)o1 | NCc1c[c]c(C2CC2)o1 + [H] | 119.5
- ethyl: CCc1ccc(CN)o1 | CCc1[c]cc(CN)o1 + [H] | 119.6
- aminomethyl: NCc1ccc(CN)o1 | NCc1[c]cc(CN)o1 + [H] | 119.6
- H: NCc1ccco1 (2-aminomethylfuran) | NCc1c[c]co1 + [H] | 119.7
- hydroxymethyl: NCc1ccc(CO)o1 | NCc1c[c]c(CO)o1 + [H] | 119.8
- acetyl: CC(=O)c1ccc(CN)o1 | CC(=O)c1[c]cc(CN)o1 + [H] | 120.2
- methoxycarbonyl: COC(=O)c1ccc(CN)o1 | COC(=O)c1[c]cc(CN)o1 + [H] | 120.4
- azidocarbonyl: [N-]=[N+]=NC(=O)c1ccc(CN)o1 | [N-]=[N+]=NC(=O)c1[c]cc(CN)o1 + [H] | 120.4
- methoxy: COc1ccc(CN)o1 | COc1[c]cc(CN)o1 + [H] | 120.6
- chloro: NCc1ccc(Cl)o1 | NCc1c[c]c(Cl)o1 + [H] | 121.0
- carbamoyl: NCc1ccc(C(N)=O)o1 | NCc1c[c]c(C(N)=O)o1 + [H] | 121.1
- hydroxy: NCc1ccc(O)o1 | NCc1c[c]c(O)o1 + [H] | 121.3
- methylsulfonyloxy: CS(=O)(=O)Oc1ccc(CN)o1 | CS(=O)(=O)Oc1[c]cc(CN)o1 + [H] | 121.7
- fluoro: NCc1ccc(F)o1 | NCc1c[c]c(F)o1 + [H] | 121.7

- benzyl: FC(F)(F)CCCCCc1ccccc1 | FC(F)(F)C[CH]CCCc1ccccc1 + [H] | 98.8
- acetyl: CC(=O)CCCCC(F)(F)F | CC(=O)CC[CH]CC(F)(F)F + [H] | 98.8
- acetamido: CC(=O)NCCCCC(F)(F)F | CC(=O)NCC[CH]CC(F)(F)F + [H] | 99.0
- phosphonooxy: O=P(O)(O)OCCCCC(F)(F)F | O=P(O)(O)OCC[CH]CC(F)(F)F + [H] | 99.0
- amino: NCCCCC(F)(F)F | NCC[CH]CC(F)(F)F + [H] | 99.4
- carbamoyl: NC(=O)CCCCC(F)(F)F | NC(=O)CC[CH]CC(F)(F)F + [H] | 99.4
- hydroxy: OCCCCC(F)(F)F | OCC[CH]CC(F)(F)F + [H] | 99.4
- methoxy: COCCCCC(F)(F)F | COCC[CH]CC(F)(F)F + [H] | 99.5
- aminomethyl: NCCCCCC(F)(F)F | NCCC[CH]CC(F)(F)F + [H] | 99.5
- tert-butyl: CC(C)(C)CCCCC(F)(F)F | CC(C)(C)CC[CH]CC(F)(F)F + [H] | 99.7
- methylthio: CSCCCCC(F)(F)F | CSCC[CH]CC(F)(F)F + [H] | 99.7
- isopropyl: CC(C)CCCCC(F)(F)F | CC(C)CC[CH]CC(F)(F)F + [H] | 99.7
- methyl: CCCCCC(F)(F)F | CCC[CH]CC(F)(F)F + [H] | 99.7
- chloro: FC(F)(F)CCCCCl | FC(F)(F)C[CH]CCCl + [H] | 99.7
- ethyl: CCCCCCC(F)(F)F | CCCC[CH]CC(F)(F)F + [H] | 99.9
- cyano: N#CCCCCC(F)(F)F | N#CCC[CH]CC(F)(F)F + [H] | 99.9
- ethynyl: C#CCCCCC(F)(F)F | C#CCC[CH]CC(F)(F)F + [H] | 99.9
- bromo: FC(F)(F)CCCCBr | FC(F)(F)C[CH]CCBr + [H] | 99.9
- fluoro: FCCCCC(F)(F)F | FCC[CH]CC(F)(F)F + [H] | 100.0
- trifluoromethyl: FC(F)(F)CCCCC(F)(F)F | FC(F)(F)C[CH]CCC(F)(F)F + [H] | 100.0